# Bond lengths and angles (computed, isolated molecules, atoms numbered as in the SMILES, hydrogens last)

## CSc1ccccc1NC(=O)N(C(C)=O)C1CCC1

bond	length (Å)
C1-S2	1.809
S2-C3	1.770
C3:C4	1.392
C4:C5	1.389
C5:C6	1.388
C6:C7	1.390
C7:C8	1.397
C8-N9	1.401
N9-C10	1.353
C10=O11	1.215
C10-N12	1.433
N12-C13	1.385
C13-C14	1.511
C13=O15	1.221
N12-C16	1.467
C16-C17	1.541
C17-C18	1.548
C18-C19	1.549
C8:C3	1.411
C19-C16	1.542

angle	value (degrees)
C1-S2-C3	100.2
S2-C3-C4	118.9
S2-C3-C8	121.4
C4-C3-C8	119.7
C3-C4-C5	121.0
C4-C5-C6	119.1
C5-C6-C7	121.1
C6-C7-C8	120.0
C7-C8-N9	123.6
C7-C8-C3	119.2
N9-C8-C3	117.2
C8-N9-C10	126.9
N9-C10-O11	125.4
N9-C10-N12	115.5

## C=C[C@H](CC#N)C[C@H](C=C)[N+](=O)[O-]

bond	length (Å)
C1=C2	1.331
C2-C3	1.500
C3-C4	1.539
C4-C5	1.462
C5#N6	1.156
C3-C7	1.531
C7-C8	1.521
C8-C9	1.497
C9=C10	1.330
C8-N11	1.515
N11=O12	1.221
N11-O13	1.218

angle	value (degrees)
C1-C2-C3	124.0
C2-C3-C4	108.7
C2-C3-C7	112.7
C4-C3-C7	109.9
C3-C4-C5	112.2
C4-C5-N6	177.9
C3-C7-C8	114.6
C7-C8-C9	112.0
C7-C8-N11	110.7
C9-C8-N11	106.9
C8-C9-C10	122.7
C8-N11-O12	117.2
C8-N11-O13	117.3
O12-N11-O13	125.5